Reaction enthalpies from bond strengths, computed (gas phase, 298.15 K, bond dissociation enthalpies in kJ/mol, ±2 kJ/mol):

CCC(C)CC(C)C + chloromethane (CCl) -> CCC(C)CC(C)(C)C + hydrogen chloride (Cl); broken C-H in CCC(C)CC(C)C 403.0, C-Cl in chloromethane (CCl) 349.7; formed C-C in CCC(C)CC(C)(C)C 355.4, H-Cl in hydrogen chloride (Cl) 431.1; ΔH 752.7 - 786.5 = -33.8 kJ/mol

N#CCC1CCN=N1 + hydrogen peroxide (OO) -> OCC1CCN=N1 + N#CO; broken C-C in N#CCC1CCN=N1 504.3, O-O in hydrogen peroxide (OO) 209.5; formed C-O in OCC1CCN=N1 400.6, C-O in N#CO 491.9; ΔH 713.8 - 892.5 = -178.7 kJ/mol